# Calculated bond strengths (isolated molecules, 298.15 K, ±2 kJ/mol)

## CCc1cscc1C=O

bond	radicals formed	bond dissociation enthalpy (kJ/mol)
C-C	[CH3] + [CH2]c1cscc1C=O	328.0
C-H	C[CH]c1cscc1C=O + [H]	367.0
C-H	CCc1cscc1[C]=O + [H]	377.5
C-H	[CH2]Cc1cscc1C=O + [H]	426.1
C-C	CCc1[c]csc1 + [CH]=O	426.4
C-C	[CH2]C + O=Cc1[c]csc1	445.9
C-H	CCc1[c]scc1C=O + [H]	491.8
C-H	CCc1cs[c]c1C=O + [H]	493.8

## CCCc1cccc(CC)c1

bond	radicals formed	bond dissociation enthalpy (kJ/mol)
C-C	[CH2]C + [CH2]c1cccc(CC)c1	321.3
C-C	[CH2]c1cccc(CCC)c1 + [CH3]	324.1
C-H	C[CH]c1cccc(CCC)c1 + [H]	365.7
C-H	CC[CH]c1cccc(CC)c1 + [H]	368.1
C-C	[CH3] + [CH2]Cc1cccc(CC)c1	376.5
C-H	C[CH]Cc1cccc(CC)c1 + [H]	414.1
C-H	[CH2]CCc1cccc(CC)c1 + [H]	424.5
C-H	[CH2]Cc1cccc(CCC)c1 + [H]	425.7
C-C	CCCc1c[c]ccc1 + [CH2]C	426.6
C-C	[CH2]CC + CCc1c[c]ccc1	429.2
C-H	CCCc1c[c]cc(CC)c1 + [H]	469.8
C-H	CCCc1[c]c(CC)ccc1 + [H]	469.9
C-H	CCCc1[c]ccc(CC)c1 + [H]	471.4
C-H	CCCc1cc[c]c(CC)c1 + [H]	471.7

## CP(C)C1CC(OC(F)(F)F)C1S(N)(=O)=O

bond	radicals formed	bond dissociation enthalpy (kJ/mol)
C-P	[CH3] + C[P]C1CC(OC(F)(F)F)C1S(N)(=O)=O	317.6
C-S	CP(C)C1[CH]C(OC(F)(F)F)C1 + N[S](=O)=O	319.6
C-P	C[P]C + NS(=O)(=O)C1[CH]CC1OC(F)(F)F	320.5
N-S	CP(C)C1CC(OC(F)(F)F)C1[S](=O)=O + [NH2]	328.9
C-H	CP(C)[C]1CC(OC(F)(F)F)C1S(N)(=O)=O + [H]	397.6
C-H	[CH2]P(C)C1CC(OC(F)(F)F)C1S(N)(=O)=O + [H]	409.1
C-H	CP(C)C1C[C](OC(F)(F)F)C1S(N)(=O)=O + [H]	418.3
C-O	CP(C)C1C[CH]C1S(N)(=O)=O + [O]C(F)(F)F	420.6
C-H	CP(C)C1[CH]C(OC(F)(F)F)C1S(N)(=O)=O + [H]	425.2
C-H	CP(C)C1CC(OC(F)(F)F)[C]1S(N)(=O)=O + [H]	429.3
C-O	CP(C)C1CC([O])C1S(N)(=O)=O + F[C](F)F	430.8
N-H	CP(C)C1CC(OC(F)(F)F)C1S([NH])(=O)=O + [H]	450.8
C-F	CP(C)C1CC(O[C](F)F)C1S(N)(=O)=O + [F]	535.8

## CC(C)(CC(F)(F)F)c1[nH]ncc1S

bond	radicals formed	bond dissociation enthalpy (kJ/mol)
C-C	[CH3] + C[C](CC(F)(F)F)c1[nH]ncc1S	312.8
S-H	CC(C)(CC(F)(F)F)c1[nH]ncc1[S] + [H]	318.0
C-C	C[C](C)c1[nH]ncc1S + [CH2]C(F)(F)F	325.6
C-S	CC(C)(CC(F)(F)F)c1[c]cn[nH]1 + [SH]	398.0
N-H	CC(C)(CC(F)(F)F)C1=C(S)C=N[N]1 + [H]	417.6
C-C	[CH2]C(C)(C)c1[nH]ncc1S + F[C](F)F	419.2
C-H	CC(C)([CH]C(F)(F)F)c1[nH]ncc1S + [H]	424.3
C-H	[CH2]C(C)(CC(F)(F)F)c1[nH]ncc1S + [H]	430.4
C-C	C[C](C)CC(F)(F)F + Sc1[c][nH]nc1	445.7
C-H	CC(C)(CC(F)(F)F)c1[nH]n[c]c1S + [H]	493.8
C-F	CC(C)(C[C](F)F)c1[nH]ncc1S + [F]	530.3

## CS(=O)(=O)C1=CC(=O)OC1=O

bond	radicals formed	bond dissociation enthalpy (kJ/mol)
C-S	[CH3] + O=C1C=C([S](=O)=O)C(=O)O1	318.0
C-S	C[S](=O)=O + O=C1[C]=CC(=O)O1	343.5
C-H	[CH2]S(=O)(=O)C1=CC(=O)OC1=O + [H]	438.2
C-H	CS(=O)(=O)C1=[C]C(=O)OC1=O + [H]	507.1

## C#Cc1cc(Cc2ccccc2)[nH]n1

bond	radicals formed	bond dissociation enthalpy (kJ/mol)
C-H	C#Cc1cc([CH]c2ccccc2)[nH]n1 + [H]	344.0
C-C	C#Cc1cc([CH2])[nH]n1 + [c]1ccccc1	381.6
C-C	C#Cc1c[c][nH]n1 + [CH2]c1ccccc1	415.3
N-H	C#CC1=N[N]C(Cc2ccccc2)=C1 + [H]	425.5
C-H	C#Cc1cc(Cc2[c]cccc2)[nH]n1 + [H]	471.7
C-H	C#Cc1cc(Cc2c[c]ccc2)[nH]n1 + [H]	472.0
C-H	C#Cc1cc(Cc2cc[c]cc2)[nH]n1 + [H]	473.2
C-H	C#Cc1[c]c(Cc2ccccc2)[nH]n1 + [H]	507.0
C-H	[C]#Cc1cc(Cc2ccccc2)[nH]n1 + [H]	545.1
C-C	[C]#C + [c]1cc(Cc2ccccc2)[nH]n1	600.0

## CP(C)C(O)C(=O)CO

bond	radicals formed	bond dissociation enthalpy (kJ/mol)
C-P	C[P]C + O=C([CH]O)CO	231.3
C-P	[CH3] + C[P]C(O)C(=O)CO	317.4
C-H	CP(C)[C](O)C(=O)CO + [H]	332.5
C-H	CP(C)C(O)C(=O)[CH]O + [H]	336.1
C-C	CP(C)[CH]O + O=[C]CO	341.6
C-O	CP(C)[CH]C(=O)CO + [OH]	346.2
C-C	CP(C)C(O)[C]=O + [CH2]O	355.6
C-O	[CH2]C(=O)C(O)P(C)C + [OH]	370.2
C-H	[CH2]P(C)C(O)C(=O)CO + [H]	413.4
O-H	CP(C)C([O])C(=O)CO + [H]	416.7
O-H	CP(C)C(O)C(=O)C[O] + [H]	452.8